Distorted molecules, calculated positions (Å) and forces (eV/Å, ±0.009). Atoms in the order of the SMILES, hydrogens last

O=C1N[C@H](B(O)O)[C@H]1C(F)(F)F

Energy above the relaxed shape: 2.980 eV

atom	x (Å)	y (Å)	z (Å)	Fx (eV/Å)	Fy (eV/Å)	Fz (eV/Å)
O1	2.329	-1.133	1.500	-3.885	2.097	-0.851
C2	1.213	-0.708	1.053	5.791	-2.340	-1.099
N3	0.060	-1.343	0.945	-1.962	1.613	-1.893
C4	-0.696	-0.265	0.144	2.907	0.444	4.685
B5	-1.248	-0.611	-1.179	-3.632	0.221	-4.915
O6	-2.166	0.256	-1.794	1.355	0.677	3.956
O7	-1.011	-1.695	-1.996	3.406	-2.190	4.344
C8	0.778	0.379	0.038	-0.100	2.562	3.433
C9	0.858	1.850	0.887	5.588	-4.420	-8.927
F10	0.114	2.604	0.205	-1.881	3.378	-0.944
F11	2.239	2.317	0.765	-2.946	-0.626	0.769
F12	0.518	1.684	2.019	-1.635	0.097	7.135
H13	-0.322	-2.096	1.403	-0.722	-1.950	1.468
H14	-1.248	0.287	0.955	-0.138	-0.221	-1.586
H15	-2.300	0.135	-2.690	-0.326	-0.722	-2.500
H16	-0.377	-2.280	-1.323	-2.130	1.608	-3.028
H17	1.223	0.495	-0.937	0.310	-0.227	-0.044

CC(=O)[C@H](O)CC(=O)CC1CC1

Energy above the relaxed shape: 8.233 eV

atom	x (Å)	y (Å)	z (Å)	Fx (eV/Å)	Fy (eV/Å)	Fz (eV/Å)
C1	0.720	1.926	-2.469	-2.701	2.730	-8.040
C2	-0.062	0.859	-1.958	1.922	1.701	-2.448
O3	0.388	-0.210	-2.050	0.937	-5.762	0.400
C4	-1.291	1.207	-1.422	-9.869	-1.203	-0.446
O5	-1.520	2.479	-1.082	-0.008	3.310	0.700
C6	-1.894	0.277	-0.424	8.396	6.593	1.838
C7	-0.901	0.502	0.845	5.668	-3.470	0.895
O8	0.030	1.295	0.998	-2.121	1.854	-1.537
C9	-0.415	-0.757	1.762	-7.679	2.489	4.021
C10	0.391	-1.751	1.297	3.036	-4.264	-5.100
C11	1.321	-2.698	1.948	1.955	3.566	5.001
C12	1.864	-1.527	1.039	-0.214	1.364	3.094
H13	1.586	1.861	-3.106	0.059	-1.461	-0.168
H14	0.038	2.822	-3.113	1.442	-2.726	1.733
H15	0.998	2.493	-1.774	2.289	4.689	6.150
H16	-2.383	1.082	-2.103	3.565	0.002	-0.213
H17	-1.013	2.752	-0.317	0.368	-0.207	0.254
H18	-2.613	0.390	0.167	-7.781	2.390	3.019
H19	-1.825	-0.644	-0.479	1.090	-8.807	-1.761
H20	-0.006	-0.412	2.721	-0.068	0.789	-0.371
H21	-1.461	-1.185	2.121	1.726	0.110	-0.436
H22	0.055	-2.305	0.460	-1.117	-0.217	-1.040
H23	1.554	-3.704	1.649	-0.547	-0.117	0.021
H24	1.515	-2.369	3.220	-0.477	-1.550	-3.894
H25	2.390	-1.804	0.137	-0.266	0.430	-0.027
H26	2.111	-0.554	1.664	0.394	-2.235	-1.642